Relaxed molecules, calculated positions (bohr). Atoms in no particular order

{"atoms": ["H", "C", "H", "C", "H", "C", "C", "C", "H", "C", "O", "H", "F", "H", "O", "H", "C", "C", "H", "H", "H", "H", "C", "O", "H", "H", "C"],
 "positions": [[0.647, 1.751, -4.821], [4.951, 1.674, -2.473], [-0.662, -0.202, 4.071], [0.301, -2.54, -0.409], [-4.863, 0.692, 6.018], [0.536, 1.198, -2.837], [6.865, 2.917, -0.77], [-2.217, -1.978, 0.784], [6.601, 4.968, -0.816], [-4.444, -2.665, -0.455], [2.531, 2.251, -1.457], [1.826, -1.902, 0.824], [-9.128, -0.472, 3.973], [-1.181, 1.927, -1.963], [6.681, 1.992, 1.734], [-4.332, -3.591, -2.275], [-6.867, -0.961, 2.934], [-6.786, -2.159, 0.606], [-8.527, -2.678, -0.322], [4.965, 2.269, 2.25], [5.237, -0.368, -2.509], [8.764, 2.488, -1.428], [-2.377, -0.761, 3.107], [0.562, -1.446, -2.857], [5.1, 2.405, -4.404], [0.524, -4.562, -0.72], [-4.709, -0.248, 4.215]]}

SMILES: OCCOCOCc1ccc(F)cc1


{"atoms": ["C", "H", "H", "P", "C", "H", "H", "H", "N", "H", "C", "H", "C", "H", "H", "C", "H", "C", "C", "C", "H", "C", "C", "C", "H", "C"],
 "positions": [[3.054, 0.132, 3.837], [-4.019, 1.637, -6.246], [-2.604, 4.344, -7.638], [0.582, 1.173, -6.741], [-2.596, 2.289, -7.582], [-3.052, 1.591, -9.464], [4.899, 0.763, 3.23], [-0.487, -3.039, -8.12], [0.039, -6.677, 9.113], [4.511, -2.958, 6.035], [0.463, -2.773, 6.183], [-1.714, -2.497, -5.037], [-1.468, 0.591, 3.815], [-3.54, -2.138, 5.994], [1.551, -3.13, -5.482], [0.897, 2.864, -1.38], [-3.141, 1.579, 3.184], [0.905, 1.422, 3.029], [2.846, -1.957, 5.408], [1.139, 3.651, 1.259], [-0.324, 5.039, 1.69], [-1.701, -1.494, 5.385], [-0.1, -2.201, -6.28], [0.231, -4.932, 7.807], [2.957, 4.58, 1.54], [0.673, 2.141, -3.544]]}

SMILES: CP(C)C#CCc1ccc(C#N)cc1


{"atoms": ["C", "H", "C", "C", "H", "C", "H", "H", "Si", "H", "H", "Cl", "H", "H", "C", "H", "H", "H"],
 "positions": [[2.062, 3.133, -2.3], [2.769, 4.989, -2.831], [-0.501, -4.059, 2.065], [-2.296, 0.053, 0.015], [-2.407, -1.08, -1.709], [-0.573, -1.228, 1.899], [1.983, -2.737, -1.055], [-0.962, 4.868, 1.458], [-1.177, 3.287, -0.844], [-4.22, 0.179, 0.76], [-0.267, -4.914, 3.9], [1.956, 1.271, -5.134], [3.425, -2.558, 2.066], [-0.337, -0.235, 3.674], [1.709, -2.642, 0.966], [3.424, 2.241, -1.049], [-1.693, -5.097, 0.773], [-2.897, 4.53, -2.654]]}

SMILES: ClC[SiH2]CC1CC1